Calculated positions (Å), relaxed molecules. Atoms in the order of the SMILES, hydrogens last

{"atoms": ["O", "C", "C", "O", "C", "C", "C", "C", "O", "H", "H", "H", "H", "H", "H", "H", "H"],
 "positions": [[3.194, -0.365, 0.258], [2.02, -0.407, -0.02], [1.101, 0.762, 0.283], [1.834, 1.799, 0.88], [0.006, 0.302, 1.214], [-1.078, -0.426, 0.929], [-1.512, -0.928, -0.393], [-1.907, -0.02, -1.477], [-0.652, -0.702, -1.514], [1.559, -1.281, -0.497], [0.685, 1.089, -0.672], [2.747, 1.484, 0.924], [0.177, 0.596, 2.242], [-1.74, -0.689, 1.746], [-1.967, -1.912, -0.387], [-2.625, -0.347, -2.218], [-1.84, 1.046, -1.301]]}

Bonds of each atom but hydrogen, with their lengths:
O1: C2 1.207
C2: O1 1.207, C3 1.518, H10 1.097
C3: C2 1.518, O4 1.403, C5 1.509, H11 1.092
O4: C3 1.403, H12 0.967
C5: C3 1.509, C6 1.337, H13 1.083
C6: C5 1.337, C7 1.479, H14 1.084
C7: C6 1.479, C8 1.468, O9 1.431, H15 1.084
C8: C7 1.468, O9 1.429, H16 1.082, H17 1.083
O9: C7 1.431, C8 1.429

Double bonds: O1=C2, C5=C6

SMILES: O=C[C@H](O)/C=C\[C@H]1CO1

---

{"atoms": ["N", "N", "N", "C", "O", "C", "C", "Cl", "H", "H", "H", "H"],
 "positions": [[-1.312, 1.087, 3.581], [-0.872, 1.147, 2.551], [-0.369, 1.317, 1.417], [-0.274, 0.095, 0.696], [-0.635, -0.97, 1.128], [0.331, 0.315, -0.663], [0.43, -0.985, -1.43], [1.153, -0.686, -3.032], [-0.277, 1.042, -1.201], [1.313, 0.771, -0.535], [-0.546, -1.428, -1.592], [1.061, -1.703, -0.919]]}

Bonds of each atom but hydrogen, with their lengths:
N1: N2 1.122
N2: N1 1.122, N3 1.252
N3: N2 1.252, C4 1.422
C4: N3 1.422, O5 1.205, C6 1.504
O5: C4 1.205
C6: C4 1.504, C7 1.513, H9 1.090, H10 1.090
C7: C6 1.513, Cl8 1.783, H11 1.084, H12 1.084
Cl8: C7 1.783

Double bonds: N1=N2, N2=N3, C4=O5

SMILES: [N-]=[N+]=NC(=O)CCCl

---

{"atoms": ["S", "C", "O", "C", "C", "Br", "H", "H", "H", "H", "H"],
 "positions": [[-1.609, -0.742, -1.66], [-0.068, -1.217, -0.845], [0.192, -0.545, 0.367], [0.453, 0.778, 0.247], [0.714, 1.554, 1.295], [0.728, 0.906, 3.052], [-2.417, -1.232, -0.714], [0.721, -1.026, -1.575], [-0.084, -2.272, -0.597], [0.44, 1.196, -0.752], [0.931, 2.601, 1.181]]}

Bonds of each atom but hydrogen, with their lengths:
S1: C2 1.807, H7 1.337
C2: S1 1.807, O3 1.410, H8 1.092, H9 1.084
O3: C2 1.410, C4 1.354
C4: O3 1.354, C5 1.330, H10 1.083
C5: C4 1.330, Br6 1.873, H11 1.075
Br6: C5 1.873

Double bond: C4=C5

SMILES: SCO/C=C\Br

---

{"atoms": ["C", "C", "O", "O", "C", "N", "C", "O", "C", "C", "C", "N", "H", "H", "H", "H", "H", "H", "H", "H"],
 "positions": [[0.147, -2.999, 1.666], [-0.596, -1.813, 1.141], [-1.778, -1.607, 1.24], [0.24, -0.943, 0.524], [-0.421, 0.185, -0.028], [-0.949, 1.113, 0.942], [-0.141, 2.16, 0.572], [-0.081, 3.313, 0.893], [0.581, 1.271, -0.462], [0.486, 1.781, -1.89], [0.95, 0.776, -2.846], [1.31, -0.045, -3.575], [-0.557, -3.701, 2.1], [0.86, -2.67, 2.418], [0.706, -3.468, 0.86], [-1.141, -0.15, -0.772], [-1.762, 1.048, 1.531], [1.601, 1.019, -0.184], [-0.543, 2.045, -2.134], [1.086, 2.684, -1.997]]}

Bonds of each atom but hydrogen, with their lengths:
C1: C2 1.495, H13 1.085, H14 1.087, H15 1.087
C2: C1 1.495, O3 1.204, O4 1.355
O3: C2 1.204
O4: C2 1.355, C5 1.419
C5: O4 1.419, N6 1.443, C9 1.540, H16 1.088
N6: C5 1.443, C7 1.373, H17 1.006
C7: N6 1.373, O8 1.198, C9 1.543
O8: C7 1.198
C9: C5 1.540, C7 1.543, C10 1.519, H18 1.087
C10: C9 1.519, C11 1.463, H19 1.090, H20 1.089
C11: C10 1.463, N12 1.155
N12: C11 1.155

Double bonds: C2=O3, C7=O8
Triple bond: C11#N12

SMILES: CC(=O)O[C@H]1NC(=O)[C@@H]1CC#N

---

{"atoms": ["C", "C", "C", "C", "C", "C", "C", "C", "C", "C", "C", "C", "C", "O", "C", "C", "C", "H", "H", "H", "H", "H", "H", "H", "H", "H", "H", "H", "H", "H", "H"],
 "positions": [[1.298, -0.528, 5.726], [0.992, -0.342, 4.267], [1.234, 0.879, 3.638], [0.959, 1.052, 2.289], [0.427, 0.013, 1.517], [0.148, 0.258, 0.102], [-0.488, -0.574, -0.737], [-0.764, -0.319, -2.153], [-1.554, -1.237, -2.86], [-1.859, -1.052, -4.202], [-1.374, 0.064, -4.871], [-0.583, 0.983, -4.184], [-0.067, 2.169, -4.901], [0.629, 3.024, -4.4], [-0.277, 0.794, -2.84], [0.192, -1.212, 2.148], [0.47, -1.382, 3.497], [0.755, 0.198, 6.332], [1.019, -1.524, 6.061], [2.36, -0.388, 5.923], [1.643, 1.701, 4.21], [1.154, 2.008, 1.82], [0.492, 1.218, -0.269], [-0.86, -1.522, -0.362], [-1.933, -2.108, -2.341], [-2.472, -1.776, -4.721], [-1.602, 0.226, -5.916], [-0.363, 2.235, -5.963], [0.348, 1.531, -2.355], [-0.202, -2.047, 1.584], [0.281, -2.341, 3.962]]}

Bonds of each atom but hydrogen, with their lengths:
C1: C2 1.502, H18 1.090, H19 1.087, H20 1.089
C2: C1 1.502, C3 1.395, C17 1.395
C3: C2 1.395, C4 1.388, H21 1.082
C4: C3 1.388, C5 1.399, H22 1.083
C5: C4 1.399, C6 1.463, C16 1.398
C6: C5 1.463, C7 1.342, H23 1.085
C7: C6 1.342, C8 1.465, H24 1.085
C8: C7 1.465, C9 1.402, C15 1.396
C9: C8 1.402, C10 1.389, H25 1.082
C10: C9 1.389, C11 1.389, H26 1.081
C11: C10 1.389, C12 1.394, H27 1.082
C12: C11 1.394, C13 1.479, C15 1.391
C13: C12 1.479, O14 1.211, H28 1.104
O14: C13 1.211
C15: C8 1.396, C12 1.391, H29 1.081
C16: C5 1.398, C17 1.388, H30 1.082
C17: C2 1.395, C16 1.388, H31 1.082

Double bonds: C6=C7, C13=O14
Aromatic bonds: C2:C3, C2:C17, C3:C4, C4:C5, C5:C16, C8:C9, C8:C15, C9:C10, C10:C11, C11:C12, C12:C15, C16:C17

SMILES: Cc1ccc(/C=C/c2cccc(C=O)c2)cc1

---

{"atoms": ["O", "P", "O", "O", "C", "C", "C", "O", "H", "H", "H", "H", "H", "H", "H", "H", "H"],
 "positions": [[-2.112, -0.094, -0.126], [-0.995, 0.238, -1.021], [-1.317, 0.061, -2.56], [-0.511, 1.743, -0.949], [0.475, -0.763, -0.785], [1.344, -0.329, 0.4], [0.615, -0.216, 1.731], [-0.303, 0.876, 1.751], [-2.265, 0.095, -2.719], [-0.342, 1.959, -0.017], [0.132, -1.791, -0.661], [1.055, -0.717, -1.708], [1.806, 0.635, 0.178], [2.156, -1.05, 0.513], [1.339, -0.033, 2.522], [0.091, -1.147, 1.96], [-1.17, 0.533, 1.492]]}

Bonds of each atom but hydrogen, with their lengths:
O1: P2 1.469
P2: O1 1.469, O3 1.582, O4 1.583, C5 1.794
O3: P2 1.582, H9 0.962
O4: P2 1.583, H10 0.972
C5: P2 1.794, C6 1.532, H11 1.091, H12 1.091
C6: C5 1.532, C7 1.522, H13 1.092, H14 1.092
C7: C6 1.522, O8 1.427, H15 1.088, H16 1.093
O8: C7 1.427, H17 0.968

Double bond: O1=P2

SMILES: O=P(O)(O)CCCO